# Bond strengths (calculated, isolated molecules, 298.15 K, ±2 kJ/mol)

## CC(C)CN(C=O)Cc1ccco1

| bond | radicals formed | bond dissociation enthalpy (kJ/mol) |
| --- | --- | --- |
| C-N | CC(C)C[N]C=O + [CH2]c1ccco1 | 327 |
| C-C | isopropyl radical (C[CH]C) + [CH2]N(C=O)Cc1ccco1 | 348 |
| C-H | CC(C)CN([CH]c1ccco1)C=O + hydrogen atom ([H]) | 350 |
| C-C | methyl radical ([CH3]) + C[CH]CN(C=O)Cc1ccco1 | 373 |
| C-H | CC(C)CN([C]=O)Cc1ccco1 + hydrogen atom ([H]) | 396 |
| C-N | CC(C)C[N]Cc1ccco1 + formyl radical ([CH]=O) | 397 |
| C-H | CC(C)[CH]N(C=O)Cc1ccco1 + hydrogen atom ([H]) | 398 |
| C-N | [CH2]C(C)C + O=C[N]Cc1ccco1 | 403 |
| C-H | C[C](C)CN(C=O)Cc1ccco1 + hydrogen atom ([H]) | 408 |
| C-H | [CH2]C(C)CN(C=O)Cc1ccco1 + hydrogen atom ([H]) | 427 |
| C-C | [CH2]N(C=O)CC(C)C + [c]1ccco1 | 438 |
| C-H | CC(C)CN(C=O)Cc1cc[c]o1 + hydrogen atom ([H]) | 501 |
| C-H | CC(C)CN(C=O)Cc1c[c]co1 + hydrogen atom ([H]) | 501 |
| C-H | CC(C)CN(C=O)Cc1[c]cco1 + hydrogen atom ([H]) | 504 |

## CCCN(C)C=O

| bond | radicals formed | bond dissociation enthalpy (kJ/mol) |
| --- | --- | --- |
| C-C | ethyl radical ([CH2]C) + [CH2]N(C)C=O | 344 |
| C-C | methyl radical ([CH3]) + [CH2]CN(C)C=O | 378 |
| C-N | CCC[N]C=O + methyl radical ([CH3]) | 386 |
| C-H | [CH2]N(C=O)CCC + hydrogen atom ([H]) | 390 |
| C-N | [CH2]CC + C[N]C=O | 391 |
| C-N | CCC[N]C + formyl radical ([CH]=O) | 392 |
| C-H | CC[CH]N(C)C=O + hydrogen atom ([H]) | 393 |
| C-H | CCCN(C)[C]=O + hydrogen atom ([H]) | 394 |
| C-H | C[CH]CN(C)C=O + hydrogen atom ([H]) | 413 |
| C-H | [CH2]CCN(C)C=O + hydrogen atom ([H]) | 424 |

## CCCN(C=O)CCOC

| bond | radicals formed | bond dissociation enthalpy (kJ/mol) |
| --- | --- | --- |
| C-C | [CH2]N(C=O)CCC + [CH2]OC | 336 |
| C-C | ethyl radical ([CH2]C) + [CH2]N(C=O)CCOC | 347 |
| C-O | CCCN(C=O)CC[O] + methyl radical ([CH3]) | 349 |
| C-O | [CH2]CN(C=O)CCC + methoxy radical (C[O]) | 365 |
| C-C | methyl radical ([CH3]) + [CH2]CN(C=O)CCOC | 382 |
| C-H | CCCN([CH]COC)C=O + hydrogen atom ([H]) | 392 |
| C-H | CC[CH]N(C=O)CCOC + hydrogen atom ([H]) | 393 |
| C-H | CCCN([C]=O)CCOC + hydrogen atom ([H]) | 396 |
| C-N | CCC[N]CCOC + formyl radical ([CH]=O) | 396 |
| C-N | CCC[N]C=O + [CH2]COC | 397 |
| C-N | [CH2]CC + COCC[N]C=O | 398 |
| C-H | CCCN(C=O)C[CH]OC + hydrogen atom ([H]) | 398 |
| C-H | [CH2]OCCN(C=O)CCC + hydrogen atom ([H]) | 404 |
| C-H | C[CH]CN(C=O)CCOC + hydrogen atom ([H]) | 413 |
| C-H | [CH2]CCN(C=O)CCOC + hydrogen atom ([H]) | 426 |

## CCCN(C=O)COC

| bond | radicals formed | bond dissociation enthalpy (kJ/mol) |
| --- | --- | --- |
| C-O | [CH2]N(C=O)CCC + methoxy radical (C[O]) | 345 |
| C-C | ethyl radical ([CH2]C) + [CH2]N(C=O)COC | 349 |
| C-O | CCCN(C=O)C[O] + methyl radical ([CH3]) | 358 |
| C-C | methyl radical ([CH3]) + [CH2]CN(C=O)COC | 379 |
| C-H | CCCN([C]=O)COC + hydrogen atom ([H]) | 394 |
| C-N | CCC[N]C=O + [CH2]OC | 394 |
| C-H | CCCN([CH]OC)C=O + hydrogen atom ([H]) | 396 |
| C-H | CC[CH]N(C=O)COC + hydrogen atom ([H]) | 396 |
| C-N | CCC[N]COC + formyl radical ([CH]=O) | 398 |
| C-N | [CH2]CC + COC[N]C=O | 402 |
| C-H | [CH2]OCN(C=O)CCC + hydrogen atom ([H]) | 407 |
| C-H | C[CH]CN(C=O)COC + hydrogen atom ([H]) | 416 |
| C-H | [CH2]CCN(C=O)COC + hydrogen atom ([H]) | 426 |

## CCCN(C=O)CSC

| bond | radicals formed | bond dissociation enthalpy (kJ/mol) |
| --- | --- | --- |
| C-S | [CH2]N(C=O)CCC + C[S] | 282 |
| C-S | CCCN(C=O)C[S] + methyl radical ([CH3]) | 315 |
| C-C | ethyl radical ([CH2]C) + [CH2]N(C=O)CSC | 350 |
| C-N | CCC[N]C=O + [CH2]SC | 365 |
| C-C | methyl radical ([CH3]) + [CH2]CN(C=O)CSC | 378 |
| C-H | CCCN([CH]SC)C=O + hydrogen atom ([H]) | 390 |
| C-N | [CH2]CC + CSC[N]C=O | 393 |
| C-N | CCC[N]CSC + formyl radical ([CH]=O) | 394 |
| C-H | CCCN([C]=O)CSC + hydrogen atom ([H]) | 395 |
| C-H | [CH2]SCN(C=O)CCC + hydrogen atom ([H]) | 395 |
| C-H | CC[CH]N(C=O)CSC + hydrogen atom ([H]) | 397 |
| C-H | C[CH]CN(C=O)CSC + hydrogen atom ([H]) | 413 |
| C-H | [CH2]CCN(C=O)CSC + hydrogen atom ([H]) | 427 |

## CCN(C=O)CC1CCC1

| bond | radicals formed | bond dissociation enthalpy (kJ/mol) |
| --- | --- | --- |
| C-C | methyl radical ([CH3]) + [CH2]N(C=O)CC1CCC1 | 346 |
| C-C | [CH2]N(C=O)CC + [CH]1CCC1 | 350 |
| C-N | ethyl radical ([CH2]C) + O=C[N]CC1CCC1 | 388 |
| C-H | C[CH]N(C=O)CC1CCC1 + hydrogen atom ([H]) | 389 |
| C-N | CC[N]C=O + [CH2]C1CCC1 | 389 |
| C-H | CCN([CH]C1CCC1)C=O + hydrogen atom ([H]) | 389 |
| C-N | CC[N]CC1CCC1 + formyl radical ([CH]=O) | 391 |
| C-H | CCN([C]=O)CC1CCC1 + hydrogen atom ([H]) | 394 |
| C-H | CCN(C=O)C[C]1CCC1 + hydrogen atom ([H]) | 413 |
| C-H | CCN(C=O)CC1C[CH]C1 + hydrogen atom ([H]) | 418 |
| C-H | CCN(C=O)CC1[CH]CC1 + hydrogen atom ([H]) | 420 |
| C-H | [CH2]CN(C=O)CC1CCC1 + hydrogen atom ([H]) | 427 |

## CCN(C=O)COC(F)(F)F

| bond | radicals formed | bond dissociation enthalpy (kJ/mol) |
| --- | --- | --- |
| C-C | methyl radical ([CH3]) + [CH2]N(C=O)COC(F)(F)F | 358 |
| C-O | [CH2]N(C=O)CC + [O]C(F)(F)F | 388 |
| C-N | CC[N]COC(F)(F)F + formyl radical ([CH]=O) | 396 |
| C-H | CCN([C]=O)COC(F)(F)F + hydrogen atom ([H]) | 396 |
| C-H | C[CH]N(C=O)COC(F)(F)F + hydrogen atom ([H]) | 396 |
| C-N | CC[N]C=O + [CH2]OC(F)(F)F | 400 |
| C-N | ethyl radical ([CH2]C) + O=C[N]COC(F)(F)F | 404 |
| C-H | CCN([CH]OC(F)(F)F)C=O + hydrogen atom ([H]) | 405 |
| C-H | [CH2]CN(C=O)COC(F)(F)F + hydrogen atom ([H]) | 427 |
| C-O | CCN(C=O)C[O] + F[C](F)F | 433 |
| C-F | CCN(C=O)CO[C](F)F + fluorine atom ([F]) | 533 |

## CCN(C=O)Cc1ccncc1

| bond | radicals formed | bond dissociation enthalpy (kJ/mol) |
| --- | --- | --- |
| C-N | CC[N]C=O + [CH2]c1ccncc1 | 344 |
| C-C | methyl radical ([CH3]) + [CH2]N(C=O)Cc1ccncc1 | 351 |
| C-H | CCN([CH]c1ccncc1)C=O + hydrogen atom ([H]) | 357 |
| C-H | C[CH]N(C=O)Cc1ccncc1 + hydrogen atom ([H]) | 391 |
| C-N | CC[N]Cc1ccncc1 + formyl radical ([CH]=O) | 392 |
| C-H | CCN([C]=O)Cc1ccncc1 + hydrogen atom ([H]) | 395 |
| C-N | ethyl radical ([CH2]C) + O=C[N]Cc1ccncc1 | 396 |
| C-C | [CH2]N(C=O)CC + [c]1ccncc1 | 399 |
| C-H | [CH2]CN(C=O)Cc1ccncc1 + hydrogen atom ([H]) | 426 |
| C-H | CCN(C=O)Cc1c[c]ncc1 + hydrogen atom ([H]) | 448 |
| C-H | CCN(C=O)Cc1[c]cncc1 + hydrogen atom ([H]) | 473 |